Reaction thermochemistry (computed, isolated molecules, 298.15 K, ±0.7 kcal/mol):

| reaction | type | heat of reaction (kcal/mol) | ΔG (kcal/mol) | log10 K |
| --- | --- | --- | --- | --- |
| CCc1nc(C(=O)OC)cs1 + chlorine, ClCl = CCc1nc(C(=O)OCCl)cs1 + hydrogen chloride, Cl | chlorination of a saturated carbon | -28.1 | -27.2 | 19.9 |
| CCc1nc(C(=O)OC)cs1 + chlorine, ClCl = COC(=O)c1csc(C(C)Cl)n1 + hydrogen chloride, Cl | chlorination of a saturated carbon | -28.4 | -27.5 | 20.1 |
| CCc1nc(C(=O)OC)cs1 + water, O = CCc1nc(C(=O)O)cs1 + methanol, CO | hydrolysis of the C(=O)-O bond | 3.4 | 2.4 | -1.8 |
| CCc1nc(C(=O)OC)cs1 + chlorine, ClCl = CCc1nc(C(=O)OC)c(Cl)s1 + hydrogen chloride, Cl | chlorination of the aromatic ring | -22.0 | -21.5 | 15.8 |
| CCc1nc(C(C)C)cs1 + methane, C = ethane, CC + CCc1csc(CC)n1 | exchange of groups with methane | 4.3 | 3.2 | -2.3 |
| CCc1nc(C(C)C)cs1 + chlorine, ClCl = CCc1nc(C(C)C)c(Cl)s1 + hydrogen chloride, Cl | chlorination of the aromatic ring | -25.2 | -24.7 | 18.1 |
| CCc1nc(C(C)C)cs1 + chlorine, ClCl = CC(C)c1csc(C(C)Cl)n1 + hydrogen chloride, Cl | chlorination of a saturated carbon | -28.7 | -27.7 | 20.3 |
| CCc1nc(C(C)C)cs1 + nitric acid, O[N+](=O)[O-] = CCc1nc(C(C)C)c([N+](=O)[O-])s1 + water, O | nitration of the aromatic ring with nitric acid | -24.8 | -23.2 | 17.0 |
| CCc1nc(C(F)(F)F)cs1 + chlorine, ClCl = FC(F)(F)c1csc(CCCl)n1 + hydrogen chloride, Cl | chlorination of a saturated carbon | -28.0 | -27.1 | 19.8 |
| CCc1nc(C(F)(F)F)cs1 + methane, C = ethane, CC + Cc1nc(C(F)(F)F)cs1 | exchange of groups with methane | 2.8 | 1.4 | -1.1 |
| CCc1nc(C(F)(F)F)cs1 + nitric acid, O[N+](=O)[O-] = CCc1nc(C(F)(F)F)c([N+](=O)[O-])s1 + water, O | nitration of the aromatic ring with nitric acid | -17.3 | -15.5 | 11.4 |
| CCc1nc(C(F)(F)F)cs1 + chlorine, ClCl = CCc1nc(C(F)(F)F)c(Cl)s1 + hydrogen chloride, Cl | chlorination of the aromatic ring | -21.2 | -20.7 | 15.1 |
| CCc1nc(C)cs1 + methane, C = ethane, CC + Cc1csc(C)n1 | exchange of groups with methane | 2.7 | 1.5 | -1.1 |
| CCc1nc(C)cs1 + chlorine, ClCl = Cc1csc(C(C)Cl)n1 + hydrogen chloride, Cl | chlorination of a saturated carbon | -28.7 | -27.8 | 20.4 |
| CCc1nc(C)cs1 + chlorine, ClCl = CCc1nc(C)c(Cl)s1 + hydrogen chloride, Cl | chlorination of the aromatic ring | -25.2 | -24.9 | 18.3 |
| CCc1nc(C)cs1 + nitric acid, O[N+](=O)[O-] = CCc1nc(C)c([N+](=O)[O-])s1 + water, O | nitration of the aromatic ring with nitric acid | -25.4 | -24.1 | 17.7 |
| CCc1nc(C2CC2)cs1 + nitric acid, O[N+](=O)[O-] = CCc1nc(C2CC2)c([N+](=O)[O-])s1 + water, O | nitration of the aromatic ring with nitric acid | -25.8 | -24.4 | 17.9 |
| CCc1nc(C2CC2)cs1 + hydrogen, [H][H] = CCCc1csc(CC)n1 | opening of the three-membered ring with hydrogen | -35.2 | -27.5 | 20.2 |
| CCc1nc(C2CC2)cs1 + chlorine, ClCl = CC(Cl)c1nc(C2CC2)cs1 + hydrogen chloride, Cl | chlorination of a saturated carbon | -26.8 | -25.9 | 19.0 |
| CCc1nc(C2CC2)cs1 + chlorine, ClCl = ClCCc1nc(C2CC2)cs1 + hydrogen chloride, Cl | chlorination of a saturated carbon | -27.3 | -26.5 | 19.4 |
| CCc1nc(C=O)cs1 + nitric acid, O[N+](=O)[O-] = CCc1nc(C=O)c([N+](=O)[O-])s1 + water, O | nitration of the aromatic ring with nitric acid | -18.0 | -17.0 | 12.5 |
| CCc1nc(C=O)cs1 + methanol, CO = CCc1nc(C(O)OC)cs1 | addition of methanol to the carbonyl group | -9.5 | 3.2 | -2.4 |
| CCc1nc(C=O)cs1 + chlorine, ClCl = O=Cc1csc(CCCl)n1 + hydrogen chloride, Cl | chlorination of a saturated carbon | -28.0 | -27.2 | 19.9 |
| CCc1nc(C=O)cs1 + hydrogen peroxide, OO = CCc1nc(C(=O)O)cs1 + water, O | oxidation of the C(=O)-H group with hydrogen peroxide | -87.1 | -85.4 | 62.6 |
| CCc1nc(Cc2ccccc2)cs1 + nitric acid, O[N+](=O)[O-] = CCc1nc(Cc2cccc([N+](=O)[O-])c2)cs1 + water, O | nitration of the aromatic ring with nitric acid | -30.6 | -28.8 | 21.1 |
| CCc1nc(Cc2ccccc2)cs1 + chlorine, ClCl = CCc1nc(C(Cl)c2ccccc2)cs1 + hydrogen chloride, Cl | chlorination of a saturated carbon | -27.6 | -26.8 | 19.7 |
| CCc1nc(Cc2ccccc2)cs1 + methane, C = CCc1nc(C)cs1 + toluene, Cc1ccccc1 | exchange of groups with methane | 3.0 | -0.4 | 0.3 |
| CCc1nc(Cc2ccccc2)cs1 + chlorine, ClCl = ClCCc1nc(Cc2ccccc2)cs1 + hydrogen chloride, Cl | chlorination of a saturated carbon | -27.6 | -26.9 | 19.7 |
| CCc1nc(OC(C)=O)cs1 + chlorine, ClCl = CCc1nc(OC(C)=O)c(Cl)s1 + hydrogen chloride, Cl | chlorination of the aromatic ring | -23.3 | -23.0 | 16.9 |
| CCc1nc(OC(C)=O)cs1 + water, O = acetic acid, CC(=O)O + CCc1nc(O)cs1 | hydrolysis of the C(=O)-O bond | -3.8 | -5.2 | 3.8 |
| CCc1nc(OC(C)=O)cs1 + nitric acid, O[N+](=O)[O-] = CCc1nc(OC(C)=O)c([N+](=O)[O-])s1 + water, O | nitration of the aromatic ring with nitric acid | -23.5 | -21.8 | 16.0 |
| CCc1nc(OC(C)=O)cs1 + chlorine, ClCl = CCc1nc(OC(=O)CCl)cs1 + hydrogen chloride, Cl | chlorination of a saturated carbon | -22.6 | -21.7 | 15.9 |